Calculated conformers (gas phase, atoms numbered as in the SMILES, hydrogens last, machine-learned potential, ±0.4 kJ/mol)

**COB(O/C=C/F)c1conc1P(C)C**

conformer: shape | energy above the lowest (kJ/mol)
- 1: C1-O2-B3-O4 179°; O2-B3-O4-C5 -1°; B3-O4-C5-C6 -169°; O2-B3-C8-C9 -4°; N11-C12-P13-C14 -6° | 0.0
- 2: C1-O2-B3-O4 169°; O2-B3-O4-C5 -3°; B3-O4-C5-C6 178°; O2-B3-C8-C9 141°; N11-C12-P13-C14 25° | 4.6
- 3: C1-O2-B3-O4 171°; O2-B3-O4-C5 -2°; B3-O4-C5-C6 177°; O2-B3-C8-C9 136°; N11-C12-P13-C14 37° | 8.9
- 4: C1-O2-B3-O4 -16°; O2-B3-O4-C5 -23°; B3-O4-C5-C6 161°; O2-B3-C8-C9 -6°; N11-C12-P13-C14 -107° | 14.4
- 5: C1-O2-B3-O4 11°; O2-B3-O4-C5 24°; B3-O4-C5-C6 68°; O2-B3-C8-C9 10°; N11-C12-P13-C14 5° | 15.1

**COB(O/C=C\F)c1conc1P(C)C**

- 1: C1-O2-B3-O4 -177°; O2-B3-O4-C5 4°; B3-O4-C5-C6 -173°; O2-B3-C8-C9 23°; N11-C12-P13-C14 -1° | 0.0
- 2: C1-O2-B3-O4 168°; O2-B3-O4-C5 -3°; B3-O4-C5-C6 -178°; O2-B3-C8-C9 143°; N11-C12-P13-C14 24° | 5.3
- 3: C1-O2-B3-O4 14°; O2-B3-O4-C5 26°; B3-O4-C5-C6 -157°; O2-B3-C8-C9 6°; N11-C12-P13-C14 108° | 13.2

**COB(OCCl)c1nc(Cl)nc(N[C@@H](C)CO)n1**

- 1: C1-O2-B3-O4 -180°; O2-B3-O4-C5 180°; B3-O4-C5-Cl6 68°; O2-B3-C7-N8 54°; N11-C12-N13-C14 4° | 0.0
- 2: C1-O2-B3-O4 179°; O2-B3-O4-C5 3°; B3-O4-C5-Cl6 85°; O2-B3-C7-N8 -43°; N11-C12-N13-C14 174° | 0.2
- 3: C1-O2-B3-O4 -180°; O2-B3-O4-C5 -178°; B3-O4-C5-Cl6 100°; O2-B3-C7-N8 -52°; N11-C12-N13-C14 -175° | 0.5
- 4: C1-O2-B3-O4 180°; O2-B3-O4-C5 -180°; B3-O4-C5-Cl6 -69°; O2-B3-C7-N8 -54°; N11-C12-N13-C14 -11° | 2.1
- 5: C1-O2-B3-O4 180°; O2-B3-O4-C5 -178°; B3-O4-C5-Cl6 -67°; O2-B3-C7-N8 -49°; N11-C12-N13-C14 -168° | 5.4

**COC#C[C@@H](Cc1ncc(Br)cc1F)c1nccnn1**

- 1: C4-C5-C6-C7 -178°; C5-C6-C7-N8 -94°; C4-C5-C15-N16 -52° | 0.0
- 2: C4-C5-C6-C7 -178°; C5-C6-C7-N8 -95°; C4-C5-C15-N16 -51° | 0.2
- 3: C4-C5-C6-C7 -178°; C5-C6-C7-N8 12°; C4-C5-C15-N16 80° | 0.3
- 4: C4-C5-C6-C7 -170°; C5-C6-C7-N8 84°; C4-C5-C15-N16 -48° | 0.8
- 5: C4-C5-C6-C7 61°; C5-C6-C7-N8 81°; C4-C5-C15-N16 -23° | 1.3

**COC#C[C@@H]1CC[C@H]2CC[C@@H](N(C)P(C)C)[C@@H](Cl)[C@]2(Br)OC1**

- 1: C10-C11-N12-C13 -173°; C11-N12-P14-C15 149°; C7 on C8 equatorial; N12 on C11 axial; Cl18 on C17 equatorial; Br20 on C19 axial; O21 on C19 equatorial | 0.0
- 2: C10-C11-N12-C13 -170°; C11-N12-P14-C15 -110°; C7 on C8 equatorial; N12 on C11 axial; Cl18 on C17 equatorial; Br20 on C19 axial; O21 on C19 equatorial | 0.9
- 3: C10-C11-N12-C13 -173°; C11-N12-P14-C15 -109°; C7 on C8 equatorial; N12 on C11 axial; Cl18 on C17 equatorial; Br20 on C19 axial; O21 on C19 equatorial | 1.3
- 4: C10-C11-N12-C13 -134°; C11-N12-P14-C15 148°; C7 on C8 equatorial; N12 on C11 axial; Cl18 on C17 equatorial; Br20 on C19 axial; O21 on C19 equatorial | 3.3
- 5: C10-C11-N12-C13 -166°; C11-N12-P14-C15 126° | 4.1

**COC#C[C@@H]1CC[C@H]2CC[C@@H](N(C)P(C)C)[C@H](Cl)[C@@]2(Br)OC1**

- 1: C10-C11-N12-C13 -132°; C11-N12-P14-C15 -136°; C7 on C8 axial; N12 on C11 equatorial; Cl18 on C17 equatorial; Br20 on C19 axial; O21 on C19 equatorial | 0.0
- 2: C10-C11-N12-C13 -132°; C11-N12-P14-C15 -137°; C7 on C8 axial; N12 on C11 equatorial; Cl18 on C17 equatorial; Br20 on C19 axial; O21 on C19 equatorial | 0.2
- 3: C10-C11-N12-C13 -131°; C11-N12-P14-C15 -136°; C7 on C8 axial; N12 on C11 equatorial; Cl18 on C17 equatorial; Br20 on C19 axial; O21 on C19 equatorial | 0.8
- 4: C10-C11-N12-C13 73°; C11-N12-P14-C15 -122°; C7 on C8 axial; N12 on C11 equatorial; Cl18 on C17 equatorial; Br20 on C19 axial; O21 on C19 equatorial | 1.9
- 5: C10-C11-N12-C13 72°; C11-N12-P14-C15 48°; C7 on C8 axial; N12 on C11 equatorial; Cl18 on C17 equatorial; Br20 on C19 axial; O21 on C19 equatorial | 2.8